Geometry and vibrations, computed (gas phase, Å, at the energy minimum)

C[C@](N)(C#N)Cc1ccccc1, C10H12N2:

24
C[C@](N)(C#N)Cc1ccccc1
C 0.81 1.94 2.36
C 0.24 0.82 1.49
N -1.20 0.97 1.43
C 0.64 -0.48 2.09
N 0.94 -1.49 2.57
C 0.82 0.92 0.07
C 0.25 -0.10 -0.88
C 0.79 -1.38 -0.97
C 0.23 -2.32 -1.83
C -0.87 -2.00 -2.62
C -1.41 -0.72 -2.54
C -0.85 0.22 -1.68
H 1.90 1.87 2.41
H 0.53 2.90 1.92
H 0.42 1.88 3.37
H -1.60 0.91 2.36
H -1.61 0.23 0.88
H 0.60 1.92 -0.28
H 1.90 0.80 0.13
H 1.64 -1.64 -0.36
H 0.66 -3.31 -1.89
H -1.29 -2.73 -3.28
H -2.26 -0.45 -3.15
H -1.28 1.22 -1.62

Vibrational wavenumbers, cm⁻¹: 42, 79, 91, 156, 186, 251, 257, 294, 318, 334, 406, 412, 416, 491, 561, 581, 628, 638, 704, 714, 776, 836, 862, 878, 902, 941, 962, 991, 995, 1008, 1019, 1051, 1064, 1100, 1143, 1175, 1203, 1221, 1239, 1275, 1319, 1339, 1368, 1375, 1414, 1479, 1489, 1497, 1503, 1534, 1632, 1654, 1661, 2271, 3047, 3053, 3107, 3130, 3143, 3176, 3181, 3190, 3199, 3209, 3495, 3582
Zero-point energy: 126.2 kcal/mol
Entropy at 298.15 K (vibrations below 60 cm^-1 counted as 60): 435.0 J/(mol K)
Rotational constants (GHz): 1.800, 0.644, 0.550

C[C@](N)(C#N)Cc1ccco1, C8H10N2O:

21
C[C@](N)(C#N)Cc1ccco1
C 0.97 -2.49 0.83
C 0.17 -1.22 0.60
N -0.06 -0.58 1.89
C -1.10 -1.57 -0.08
N -2.10 -1.85 -0.60
C 0.96 -0.26 -0.30
C 0.24 0.99 -0.66
C -0.44 1.38 -1.76
C -0.95 2.69 -1.49
C -0.53 3.00 -0.24
O 0.20 1.98 0.29
H 1.92 -2.23 1.29
H 0.43 -3.17 1.50
H 1.15 -3.01 -0.11
H -0.66 -1.15 2.47
H -0.52 0.32 1.77
H 1.89 -0.02 0.23
H 1.22 -0.78 -1.22
H -0.58 0.80 -2.66
H -1.54 3.32 -2.14
H -0.65 3.86 0.39

Vibrational wavenumbers, cm⁻¹: 20, 69, 114, 162, 183, 252, 283, 305, 312, 339, 402, 422, 574, 597, 610, 642, 719, 746, 766, 827, 864, 883, 891, 902, 944, 956, 998, 1033, 1072, 1098, 1138, 1181, 1214, 1246, 1259, 1308, 1331, 1377, 1415, 1426, 1464, 1496, 1502, 1549, 1644, 1667, 2272, 3049, 3061, 3120, 3132, 3143, 3260, 3270, 3293, 3505, 3594
Zero-point energy: 107.1 kcal/mol
Entropy at 298.15 K (vibrations below 60 cm^-1 counted as 60): 422.1 J/(mol K)
Rotational constants (GHz): 2.071, 0.790, 0.695

C[C@](N)(C#N)Cc1ccncc1, C9H11N3:

23
C[C@](N)(C#N)Cc1ccncc1
C -0.44 2.67 1.24
C -0.02 1.50 0.35
N 1.42 1.33 0.44
C -0.46 1.79 -1.04
N -0.79 2.03 -2.13
C -0.72 0.21 0.83
C -0.30 -1.01 0.07
C -0.91 -1.37 -1.13
C -0.46 -2.50 -1.81
N 0.54 -3.28 -1.38
C 1.11 -2.93 -0.23
C 0.74 -1.82 0.52
H 0.03 3.59 0.91
H -1.52 2.81 1.21
H -0.13 2.46 2.26
H 1.89 2.19 0.16
H 1.73 0.60 -0.18
H -0.46 0.10 1.88
H -1.80 0.35 0.75
H -1.71 -0.78 -1.55
H -0.92 -2.79 -2.75
H 1.92 -3.57 0.12
H 1.24 -1.60 1.45

Vibrational wavenumbers, cm⁻¹: 42, 79, 89, 156, 184, 250, 255, 293, 316, 332, 387, 406, 413, 506, 560, 580, 641, 678, 709, 764, 818, 860, 877, 890, 910, 965, 983, 997, 1006, 1009, 1063, 1094, 1106, 1140, 1222, 1241, 1249, 1252, 1297, 1318, 1374, 1375, 1416, 1447, 1480, 1497, 1503, 1532, 1610, 1649, 1663, 2272, 3049, 3057, 3114, 3132, 3144, 3174, 3178, 3194, 3200, 3497, 3584
Zero-point energy: 118.8 kcal/mol
Entropy at 298.15 K (vibrations below 60 cm^-1 counted as 60): 434.2 J/(mol K)
Rotational constants (GHz): 1.835, 0.641, 0.549

C[C@](N)(C#N)Oc1ccccc1, C9H10N2O:

22
C[C@](N)(C#N)Oc1ccccc1
C -1.26 -2.83 -0.48
C -1.06 -1.44 0.11
N -0.53 -1.54 1.43
C -2.39 -0.77 0.19
N -3.43 -0.27 0.23
O -0.24 -0.76 -0.84
C 0.37 0.42 -0.49
C -0.23 1.41 0.28
C 0.47 2.59 0.55
C 1.75 2.79 0.05
C 2.33 1.80 -0.74
C 1.65 0.62 -1.00
H -0.29 -3.33 -0.49
H -1.63 -2.74 -1.50
H -1.96 -3.39 0.13
H -0.36 -0.63 1.85
H 0.35 -2.05 1.41
H -1.24 1.30 0.66
H -0.00 3.35 1.15
H 2.28 3.70 0.26
H 3.32 1.94 -1.14
H 2.09 -0.17 -1.60

Vibrational wavenumbers, cm⁻¹: 18, 80, 124, 179, 184, 245, 253, 313, 333, 363, 416, 433, 445, 513, 555, 597, 620, 654, 705, 729, 773, 811, 839, 845, 917, 944, 984, 988, 1003, 1019, 1048, 1064, 1104, 1136, 1172, 1197, 1254, 1278, 1321, 1353, 1364, 1419, 1489, 1492, 1499, 1532, 1637, 1648, 1670, 2291, 3062, 3151, 3170, 3186, 3194, 3205, 3212, 3216, 3517, 3608
Zero-point energy: 110.6 kcal/mol
Entropy at 298.15 K (vibrations below 60 cm^-1 counted as 60): 428.5 J/(mol K)
Rotational constants (GHz): 1.930, 0.636, 0.544

C[C@](N)(C#N)[N+](=O)[O-], C3H5N3O2:

13
C[C@](N)(C#N)[N+](=O)[O-]
C -0.82 -0.43 -1.03
C 0.22 -0.09 0.03
N 1.24 0.74 -0.49
C 0.81 -1.30 0.62
N 1.30 -2.25 1.05
N -0.59 0.60 1.19
O -1.30 -0.12 1.86
O -0.47 1.80 1.29
H -0.34 -0.97 -1.83
H -1.61 -1.03 -0.60
H -1.24 0.50 -1.42
H 0.85 1.59 -0.87
H 1.94 0.97 0.20

Vibrational wavenumbers, cm⁻¹: 38, 153, 176, 238, 272, 299, 331, 383, 437, 500, 560, 623, 732, 793, 829, 857, 1004, 1067, 1132, 1315, 1371, 1375, 1420, 1496, 1504, 1629, 1678, 2306, 3062, 3152, 3175, 3533, 3624
Zero-point energy: 58.7 kcal/mol
Entropy at 298.15 K (vibrations below 60 cm^-1 counted as 60): 369.5 J/(mol K)
Rotational constants (GHz): 2.783, 1.939, 1.624

C[C@](N)(C#N)c1ccc([N+](=O)[O-])cc1, C9H9N3O2:

23
C[C@](N)(C#N)c1ccc([N+](=O)[O-])cc1
C 1.38 2.25 0.27
C 0.45 1.36 1.10
N -0.72 2.14 1.47
C 1.19 0.91 2.31
N 1.76 0.60 3.27
C 0.02 0.15 0.28
C -0.98 0.32 -0.68
C -1.35 -0.73 -1.50
C -0.71 -1.95 -1.34
N -1.10 -3.07 -2.21
O -0.53 -4.14 -2.04
O -1.97 -2.87 -3.04
C 0.29 -2.15 -0.41
C 0.65 -1.08 0.41
H 1.70 3.11 0.86
H 0.85 2.58 -0.61
H 2.27 1.69 -0.03
H -1.34 1.60 2.06
H -0.44 2.96 1.99
H -1.47 1.28 -0.77
H -2.13 -0.63 -2.24
H 0.76 -3.11 -0.32
H 1.43 -1.22 1.15

Vibrational wavenumbers, cm⁻¹: 30, 57, 68, 115, 178, 193, 199, 250, 271, 303, 335, 362, 402, 419, 434, 512, 527, 532, 592, 637, 640, 708, 733, 771, 846, 858, 872, 882, 918, 977, 993, 1007, 1035, 1046, 1123, 1129, 1139, 1197, 1202, 1241, 1325, 1344, 1349, 1387, 1412, 1439, 1495, 1497, 1534, 1588, 1649, 1656, 1665, 2277, 3049, 3135, 3151, 3196, 3212, 3236, 3236, 3498, 3587
Zero-point energy: 109.6 kcal/mol
Entropy at 298.15 K (vibrations below 60 cm^-1 counted as 60): 467.4 J/(mol K)
Rotational constants (GHz): 1.751, 0.359, 0.319